Conformers (computed, isolated molecules, atoms numbered as in the SMILES, hydrogens last, ±0.004 eV)

COCO/C=C/c1ccc(F)cc1

conformer: shape, relative energy (eV)
1: C1-O2-C3-O4 64°; O2-C3-O4-C5 72°; C3-O4-C5-C6 -10°; C5-C6-C7-C8 -27°, 0.000
2: C1-O2-C3-O4 65°; O2-C3-O4-C5 65°; C3-O4-C5-C6 -176°; C5-C6-C7-C8 -20°, 0.014
3: C1-O2-C3-O4 68°; O2-C3-O4-C5 -177°; C3-O4-C5-C6 -4°; C5-C6-C7-C8 154°, 0.079
4: C1-O2-C3-O4 68°; O2-C3-O4-C5 173°; C3-O4-C5-C6 159°; C5-C6-C7-C8 158°, 0.148
5: C1-O2-C3-O4 -179°; O2-C3-O4-C5 69°; C3-O4-C5-C6 175°; C5-C6-C7-C8 -23°, 0.154

COCO/C=C\c1ccc(F)cc1

1: C1-O2-C3-O4 65°; O2-C3-O4-C5 67°; C3-O4-C5-C6 -172°; C5-C6-C7-C8 -4°, 0.000
2: C1-O2-C3-O4 -63°; O2-C3-O4-C5 -66°; C3-O4-C5-C6 164°; C5-C6-C7-C8 -174°, 0.001
3: C1-O2-C3-O4 70°; O2-C3-O4-C5 -100°; C3-O4-C5-C6 172°; C5-C6-C7-C8 177°, 0.078
4: C1-O2-C3-O4 -68°; O2-C3-O4-C5 172°; C3-O4-C5-C6 -177°; C5-C6-C7-C8 176°, 0.117

CC(=O)[C@@H]1CCCC[C@H]1P(C)C

1: C1-C2-C4-C5 -108°; C8-C9-P10-C11 -59°; C2 on C4 equatorial; P10 on C9 equatorial, 0.000
2: C1-C2-C4-C5 77°; C8-C9-P10-C11 52°; C2 on C4 equatorial; P10 on C9 equatorial, 0.034
3: C1-C2-C4-C5 -49°; C8-C9-P10-C11 -67°; C2 on C4 axial; P10 on C9 axial, 0.035
4: C1-C2-C4-C5 56°; C8-C9-P10-C11 -61°; C2 on C4 equatorial; P10 on C9 equatorial, 0.061
5: C1-C2-C4-C5 58°; C8-C9-P10-C11 -168°; C2 on C4 equatorial; P10 on C9 equatorial, 0.065

CC(=O)Nc1cc(N(OCc2ccccc2F)C(F)F)oc1F

1: C1-C2-N4-C5 179°; C2-N4-C5-C6 8°; C6-C7-N8-O9 47°; C7-N8-O9-C10 107°; N8-O9-C10-C11 -63°, 0.000
2: C1-C2-N4-C5 -176°; C2-N4-C5-C6 -19°; C6-C7-N8-O9 82°; C7-N8-O9-C10 109°; N8-O9-C10-C11 66°, 0.001
3: C1-C2-N4-C5 -178°; C2-N4-C5-C6 -18°; C6-C7-N8-O9 81°; C7-N8-O9-C10 113°; N8-O9-C10-C11 172°, 0.020
4: C1-C2-N4-C5 178°; C2-N4-C5-C6 -38°; C6-C7-N8-O9 22°; C7-N8-O9-C10 87°; N8-O9-C10-C11 -163°, 0.044
5: C1-C2-N4-C5 -179°; C2-N4-C5-C6 -34°; C6-C7-N8-O9 47°; C7-N8-O9-C10 89°; N8-O9-C10-C11 -173°, 0.053

CP(C)[C@@]1(S(=O)(=O)[C@H]2CNOC[C@H](C=O)C2)CCCS1

1: C1-P2-C4-S5 69°; P2-C4-S5-O6 76°; C4-S5-C8-C9 102°; C12-C13-C14-O15 -2°, 0.000
2: C1-P2-C4-S5 -53°; P2-C4-S5-O6 57°; C4-S5-C8-C9 -75°; C12-C13-C14-O15 5°, 0.006
3: C1-P2-C4-S5 -64°; P2-C4-S5-O6 -160°; C4-S5-C8-C9 171°; C12-C13-C14-O15 -2°, 0.021
4: C1-P2-C4-S5 179°; P2-C4-S5-O6 34°; C4-S5-C8-C9 58°; C12-C13-C14-O15 -122°, 0.052
5: C1-P2-C4-S5 -177°; P2-C4-S5-O6 69°; C4-S5-C8-C9 173°; C12-C13-C14-O15 102°, 0.090

Cc1ccc(/C=C\C=C/C(C)(C)C)cc1

1: C4-C5-C6-C7 144°; C6-C7-C8-C9 168°; C8-C9-C10-C11 69°, 0.000
2: C4-C5-C6-C7 -143°; C6-C7-C8-C9 -172°; C8-C9-C10-C11 175°, 0.001
3: C4-C5-C6-C7 145°; C6-C7-C8-C9 165°; C8-C9-C10-C11 5°, 0.022
4: C4-C5-C6-C7 146°; C6-C7-C8-C9 168°; C8-C9-C10-C11 -3°, 0.024